**Calculated bond dissociation enthalpies of NCC(O)CC(=O)Cc1ccc(Cl)cc1 (gas phase, 298.15 K, ±0.6 kcal/mol)**

bond	radicals formed	bond dissociation enthalpy (kcal/mol)
C-N	amino radical ([NH2]) + [CH2]C(O)CC(=O)Cc1ccc(Cl)cc1	87.6
C-C	[CH2]N + O=C(C[CH]O)Cc1ccc(Cl)cc1	80.7
C-O	NC[CH]CC(=O)Cc1ccc(Cl)cc1 + hydroxyl radical ([OH])	98.0
C-C	NC[CH]O + [CH2]C(=O)Cc1ccc(Cl)cc1	81.2
C-C	[CH2]C(O)CN + O=[C]Cc1ccc(Cl)cc1	86.1
C-C	NCC(O)C[C]=O + [CH2]c1ccc(Cl)cc1	72.0
C-C	[CH2]C(=O)CC(O)CN + Clc1cc[c]cc1	98.0
C-Cl	NCC(O)CC(=O)Cc1cc[c]cc1 + chlorine atom ([Cl])	97.1
N-H	[NH]CC(O)CC(=O)Cc1ccc(Cl)cc1 + hydrogen atom ([H])	100.6
C-H	N[CH]C(O)CC(=O)Cc1ccc(Cl)cc1 + hydrogen atom ([H])	94.4
C-H	NC[C](O)CC(=O)Cc1ccc(Cl)cc1 + hydrogen atom ([H])	91.7
O-H	NCC([O])CC(=O)Cc1ccc(Cl)cc1 + hydrogen atom ([H])	107.3
C-H	NCC(O)[CH]C(=O)Cc1ccc(Cl)cc1 + hydrogen atom ([H])	93.3
C-H	NCC(O)CC(=O)[CH]c1ccc(Cl)cc1 + hydrogen atom ([H])	83.8
C-H	NCC(O)CC(=O)Cc1[c]cc(Cl)cc1 + hydrogen atom ([H])	113.1
C-H	NCC(O)CC(=O)Cc1c[c]c(Cl)cc1 + hydrogen atom ([H])	114.3